## Computed enthalpies of isomers (gas phase, 298.15 K)

### C12H21F (±2 kJ/mol)

| isomer | relative enthalpy (kJ/mol) |
| --- | --- |
| F[C@H]1CC[C@@H]2CCCCCC[C@H]2C1 | 0 |
| CC(C)[C@H]1C[C@H]2CCC[C@H](F)[C@]21C | 40 |
| CC(C)[C@H]1CC[C@@H](F)[C@@H](C2CC2)C1 | 60 |
| C=C[C@H](CF)C[C@H](C=C)C(C)(C)C | 130 |

### C12H17NO2 (±3 kJ/mol)

| isomer | relative enthalpy (kJ/mol) |
| --- | --- |
| CC(C)(C)c1cccc(C(=O)OCN)c1 | 0 |
| c1cc(COCOCC2CCC2)ccn1 | 237 |
| O=[N+]([O-])CCCCCCc1ccccc1 | 303 |

### C6H11N3 (±0.8 kJ/mol)

| isomer | relative enthalpy (kJ/mol) |
| --- | --- |
| C[C@H]1NCNC[C@@H]1C#N | 0 |
| C[C@H]1NCNC[C@H]1C#N | 17 |

### C15H14N4O (±4 kJ/mol)

| isomer | relative enthalpy (kJ/mol) |
| --- | --- |
| NCNc1cccc2cc(C(N)=O)c3ccncc3c12 | 0 |
| CC(=O)N(Cc1cccc2[nH]cnc12)c1ccncc1 | 20 |

### C9H10ClN (±2 kJ/mol)

| isomer | relative enthalpy (kJ/mol) |
| --- | --- |
| N/C=C\c1cccc(CCl)c1 | 0 |
| C=Cc1cccc(NCCl)c1 | 20 |
| NC/C=C/c1cccc(Cl)c1 | 25 |
| NCc1cccc(/C=C/Cl)c1 | 28 |

### C10H17NO2S (±1 kJ/mol)

| isomer | relative enthalpy (kJ/mol) |
| --- | --- |
| O=C(O)[C@H]1CCC[C@@H]2CSCC[C@H]2N1 | 0 |
| O=C(O)[C@H]1CCC[C@H]2CSCC[C@@H]2N1 | 5 |
| O=C(O)[C@H]1CCC[C@@H]2CSCC[C@@H]2N1 | 7 |
| O=C(O)[C@H]1CCC[C@H]2CSCC[C@H]2N1 | 7 |